# Calculated isomers (gas phase, 298.15 K)

## C9H10BrFO (±2 kJ/mol)

isomer: relative enthalpy (kJ/mol)
OC[C@@H](CBr)c1ccc(F)cc1: 0.0
FCC[C@@H](Br)Oc1ccccc1: 19.4

## C16H14N2O4S2 (±1.4 kJ/mol)

C#CCCOc1cc(/C=N/c2c(NC(C)=O)csc2C(=O)O)cs1: 0.0
C#CCCOc1cc(/C=N\c2c(NC(C)=O)csc2C(=O)O)cs1: 8.2

## C6H10BNO3 (±0.9 kJ/mol)

C=C/C=C(\CN)C(=O)B(O)O: 0.0
C=C/C=C(/CN)C(=O)B(O)O: 10.8